## Geometry (calculated, isolated molecules, Å, at the energy minimum)

### C[C@]12OC[C@H]1SCC[C@H]2F, C7H11FOS

Rotational constants (GHz): 1.592, 1.187, 0.896

21
C[C@]12OC[C@H]1SCC[C@H]2F C7H11FOS
C -0.790 0.363 2.125
C -0.189 0.142 0.756
O 1.207 0.543 0.732
C 0.890 1.739 -0.010
C -0.535 1.244 -0.278
S -0.887 0.667 -1.944
C 0.459 -0.540 -2.045
C 0.393 -1.639 -0.976
C -0.420 -1.264 0.249
F -0.125 -2.184 1.252
H -0.665 1.404 2.421
H -1.854 0.125 2.119
H -0.294 -0.272 2.854
H 0.943 2.628 0.621
H 1.532 1.867 -0.880
H -1.345 1.911 0.007
H 1.402 -0.001 -1.977
H 0.396 -0.962 -3.045
H -0.033 -2.551 -1.391
H 1.403 -1.865 -0.637
H -1.489 -1.355 0.046

### C[C@]12OC[C@H]1SCC[C@@H]2F, C7H11FOS

Rotational constants (GHz): 1.537, 1.161, 0.849

21
C[C@]12OC[C@H]1SCC[C@@H]2F C7H11FOS
C 2.072 0.589 -0.385
C 0.592 0.387 -0.563
O 0.094 0.966 -1.803
C -1.066 1.495 -1.123
C -0.350 1.335 0.219
S -1.154 0.845 1.739
C -1.407 -0.916 1.420
C -0.145 -1.585 0.898
C 0.172 -1.081 -0.493
F 1.178 -1.872 -1.039
H 2.622 0.077 -1.171
H 2.300 1.652 -0.422
H 2.395 0.189 0.577
H -1.311 2.503 -1.450
H -1.935 0.842 -1.239
H 0.193 2.247 0.459
H -1.703 -1.334 2.380
H -2.235 -1.060 0.724
H 0.690 -1.402 1.575
H -0.299 -2.663 0.830
H -0.702 -1.213 -1.134

### C[C@]12OC[C@@H]1SCC[C@H]2F, C7H11FOS

Rotational constants (GHz): 1.441, 1.285, 0.946

21
C[C@]12OC[C@@H]1SCC[C@H]2F C7H11FOS
C -0.066 -1.363 1.248
C -0.481 -0.021 0.673
O -1.810 0.300 1.173
C -2.385 -0.274 -0.041
C -1.051 -0.016 -0.736
S -0.045 -0.911 -1.918
C 1.293 0.313 -1.659
C 1.741 0.555 -0.207
C 0.644 0.982 0.779
F 0.197 2.246 0.419
H -0.870 -2.086 1.132
H 0.818 -1.773 0.769
H 0.125 -1.237 2.314
H -3.243 0.292 -0.389
H -2.646 -1.323 0.104
H -1.082 1.020 -1.071
H 2.142 -0.041 -2.240
H 0.954 1.250 -2.100
H 2.484 1.354 -0.224
H 2.236 -0.333 0.183
H 1.043 1.065 1.791

### C[C@]12OCCCC[C@H]1CCC[C@H]1CCCCN[C@@H]12, C16H29NO

Rotational constants (GHz): 0.677, 0.336, 0.259

47
C[C@]12OCCCC[C@H]1CCC[C@H]1CCCCN[C@@H]12 C16H29NO
C -1.917 0.364 -0.233
C -0.452 0.678 0.065
O -0.395 1.259 1.378
C -0.989 2.532 1.587
C 0.079 3.602 1.657
C 0.729 3.854 0.306
C 1.217 2.594 -0.406
C 0.121 1.677 -0.979
C 0.701 1.049 -2.260
C 0.019 -0.166 -2.875
C 0.440 -1.480 -2.228
C 0.071 -1.750 -0.765
C 0.726 -3.086 -0.365
C -0.085 -3.921 0.625
C -0.109 -3.386 2.049
C -0.462 -1.909 2.123
N 0.611 -1.092 1.554
C 0.462 -0.603 0.187
H -2.502 1.283 -0.249
H -2.332 -0.285 0.535
H -2.052 -0.114 -1.198
H -1.714 2.772 0.806
H -1.533 2.469 2.531
H -0.362 4.527 2.039
H 0.830 3.279 2.381
H 1.571 4.536 0.435
H 0.014 4.364 -0.348
H 1.840 2.915 -1.244
H 1.867 2.015 0.256
H -0.717 2.314 -1.288
H 0.738 1.853 -2.998
H 1.745 0.780 -2.069
H -1.066 -0.051 -2.884
H 0.318 -0.219 -3.924
H 1.531 -1.551 -2.308
H 0.040 -2.307 -2.820
H -1.011 -1.898 -0.708
H 1.729 -2.899 0.027
H 0.846 -3.678 -1.275
H -1.111 -3.992 0.248
H 0.308 -4.941 0.635
H 0.875 -3.510 2.504
H -0.822 -3.966 2.641
H -0.578 -1.620 3.169
H -1.433 -1.735 1.648
H 0.744 -0.283 2.140
H 1.468 -0.277 -0.100

### C[C@]12OCCCC[C@H]1CCC[C@@H]1CCCCN[C@H]12, C16H29NO

Rotational constants (GHz): 0.696, 0.334, 0.263

47
C[C@]12OCCCC[C@H]1CCC[C@@H]1CCCCN[C@H]12 C16H29NO
C 1.140 2.054 0.101
C 0.730 0.587 -0.048
O 1.080 -0.235 1.077
C 2.142 0.159 1.927
C 3.529 0.229 1.271
C 3.650 -0.538 -0.043
C 2.952 0.135 -1.228
C 1.425 -0.028 -1.288
C 1.096 -1.513 -1.495
C -0.103 -1.757 -2.403
C -1.286 -0.857 -2.070
C -1.532 -0.690 -0.563
C -3.045 -0.716 -0.299
C -3.454 -0.813 1.170
C -3.625 0.535 1.865
C -2.570 1.558 1.445
N -1.225 1.036 1.284
C -0.836 0.590 -0.048
H 2.196 2.187 0.310
H 0.928 2.562 -0.841
H 0.558 2.523 0.889
H 2.146 -0.614 2.695
H 1.903 1.107 2.416
H 3.817 1.267 1.094
H 4.253 -0.166 1.986
H 4.712 -0.621 -0.282
H 3.278 -1.557 0.084
H 3.345 -0.301 -2.150
H 3.233 1.190 -1.253
H 1.084 0.533 -2.166
H 1.965 -2.014 -1.928
H 0.936 -1.978 -0.523
H 0.185 -1.601 -3.446
H -0.405 -2.804 -2.317
H -2.181 -1.257 -2.549
H -1.132 0.132 -2.512
H -1.112 -1.549 -0.027
H -3.429 -1.595 -0.822
H -3.524 0.146 -0.777
H -2.702 -1.406 1.695
H -4.388 -1.370 1.255
H -3.584 0.389 2.947
H -4.614 0.947 1.649
H -2.553 2.368 2.179
H -2.854 2.015 0.496
H -0.986 0.336 1.972
H -1.139 1.392 -0.732

### C[C@]12OCCCC[C@H]1CCC[C@@H]1CCCCN[C@@H]12, C16H29NO

Rotational constants (GHz): 0.737, 0.324, 0.267

47
C[C@]12OCCCC[C@H]1CCC[C@@H]1CCCCN[C@@H]12 C16H29NO
C -0.984 1.794 0.790
C -0.841 0.509 -0.013
O -1.421 0.870 -1.282
C -1.607 -0.144 -2.260
C -3.055 -0.582 -2.298
C -3.468 -1.351 -1.052
C -3.140 -0.643 0.262
C -1.661 -0.618 0.691
C -1.029 -2.012 0.653
C 0.110 -2.190 1.672
C 0.848 -0.916 2.070
C 1.549 -0.165 0.939
C 2.311 1.051 1.492
C 3.659 1.277 0.805
C 3.572 1.809 -0.621
C 2.590 1.061 -1.514
N 1.219 1.247 -1.053
C 0.646 0.153 -0.280
H -0.487 2.613 0.277
H -2.042 2.031 0.899
H -0.549 1.682 1.781
H -1.320 0.292 -3.219
H -0.951 -0.999 -2.082
H -3.220 -1.195 -3.187
H -3.669 0.315 -2.403
H -4.545 -1.527 -1.088
H -2.999 -2.338 -1.062
H -3.682 -1.155 1.061
H -3.525 0.378 0.228
H -1.691 -0.330 1.745
H -0.677 -2.249 -0.351
H -1.805 -2.750 0.871
H 0.832 -2.916 1.289
H -0.303 -2.626 2.584
H 1.613 -1.186 2.802
H 0.170 -0.239 2.594
H 2.311 -0.854 0.557
H 1.703 1.953 1.424
H 2.502 0.873 2.554
H 4.254 1.973 1.399
H 4.205 0.328 0.806
H 3.248 2.851 -0.597
H 4.566 1.787 -1.074
H 2.667 1.463 -2.525
H 2.860 -0.003 -1.578
H 0.597 1.445 -1.823
H 0.640 -0.768 -0.882